Bond dissociation enthalpies, calculated (isolated molecules, 298.15 K, from a machine-learned potential, ±2 kJ/mol)

**Cc1cccc(NCCc2ccccc2)c1**

bond	radicals formed	bond dissociation enthalpy (kJ/mol)
C-H	Cc1[c]ccc(NCCc2ccccc2)c1 + [H] (hydrogen atom)	474.9
C-H	Cc1cccc(NCCc2cc[c]cc2)c1 + [H] (hydrogen atom)	472.1
C-H	Cc1cc[c]c(NCCc2ccccc2)c1 + [H] (hydrogen atom)	470.9
C-H	Cc1cccc(NCCc2c[c]ccc2)c1 + [H] (hydrogen atom)	470.4
C-H	Cc1cccc(NCCc2[c]cccc2)c1 + [H] (hydrogen atom)	470.1
C-H	Cc1[c]c(NCCc2ccccc2)ccc1 + [H] (hydrogen atom)	469.4
C-H	Cc1c[c]cc(NCCc2ccccc2)c1 + [H] (hydrogen atom)	469.2
C-C	[CH2]CNc1cccc(C)c1 + [c]1ccccc1 (phenyl radical)	437.8
C-C	[CH3] (methyl radical) + [c]1cccc(NCCc2ccccc2)c1	430.2
C-N	Cc1c[c]ccc1 + [NH]CCc1ccccc1	425.6
C-H	Cc1cccc(N[CH]Cc2ccccc2)c1 + [H] (hydrogen atom)	382.7
C-H	Cc1cccc(NC[CH]c2ccccc2)c1 + [H] (hydrogen atom)	377.4
C-H	[CH2]c1cccc(NCCc2ccccc2)c1 + [H] (hydrogen atom)	374.5
N-H	Cc1cccc([N]CCc2ccccc2)c1 + [H] (hydrogen atom)	369.6
C-N	Cc1cccc([NH])c1 + [CH2]Cc1ccccc1	313.3
C-C	[CH2]Nc1cccc(C)c1 + [CH2]c1ccccc1 (benzyl radical)	294.1

**Cc1cccc(NCCl)c1**

bond	radicals formed	bond dissociation enthalpy (kJ/mol)
C-H	Cc1[c]ccc(NCCl)c1 + [H] (hydrogen atom)	475.2
C-H	Cc1cc[c]c(NCCl)c1 + [H] (hydrogen atom)	473.6
C-H	Cc1[c]c(NCCl)ccc1 + [H] (hydrogen atom)	471.3
C-H	Cc1c[c]cc(NCCl)c1 + [H] (hydrogen atom)	471.1
C-C	[CH3] (methyl radical) + ClCNc1c[c]ccc1	432.4
C-N	Cc1c[c]ccc1 + [NH]CCl	429.7
C-H	Cc1cccc(N[CH]Cl)c1 + [H] (hydrogen atom)	396.8
N-H	Cc1cccc([N]CCl)c1 + [H] (hydrogen atom)	384.5
C-H	[CH2]c1cccc(NCCl)c1 + [H] (hydrogen atom)	375.0
C-Cl	[CH2]Nc1cccc(C)c1 + [Cl] (chlorine atom)	329.3
C-N	Cc1cccc([NH])c1 + [CH2]Cl	312.1

**Cc1cccc(NCF)c1**

bond	radicals formed	bond dissociation enthalpy (kJ/mol)
C-H	Cc1[c]ccc(NCF)c1 + [H] (hydrogen atom)	475.0
C-H	Cc1cc[c]c(NCF)c1 + [H] (hydrogen atom)	473.6
C-H	Cc1[c]c(NCF)ccc1 + [H] (hydrogen atom)	471.7
C-H	Cc1c[c]cc(NCF)c1 + [H] (hydrogen atom)	470.8
C-F	[CH2]Nc1cccc(C)c1 + [F] (fluorine atom)	457.5
C-C	[CH3] (methyl radical) + FCNc1c[c]ccc1	431.6
C-N	Cc1c[c]ccc1 + [NH]CF	426.1
C-H	Cc1cccc(N[CH]F)c1 + [H] (hydrogen atom)	412.9
N-H	Cc1cccc([N]CF)c1 + [H] (hydrogen atom)	383.9
C-H	[CH2]c1cccc(NCF)c1 + [H] (hydrogen atom)	374.8
C-N	Cc1cccc([NH])c1 + [CH2]F	336.3

**Cc1cccc(NCN(C)C)c1**

bond	radicals formed	bond dissociation enthalpy (kJ/mol)
C-H	Cc1[c]ccc(NCN(C)C)c1 + [H] (hydrogen atom)	474.6
C-H	Cc1cc[c]c(NCN(C)C)c1 + [H] (hydrogen atom)	472.4
C-H	Cc1[c]c(NCN(C)C)ccc1 + [H] (hydrogen atom)	470.8
C-H	Cc1c[c]cc(NCN(C)C)c1 + [H] (hydrogen atom)	469.1
C-C	[CH3] (methyl radical) + CN(C)CNc1c[c]ccc1	429.4
C-N	Cc1c[c]ccc1 + CN(C)C[NH]	421.2
C-H	[CH2]N(C)CNc1cccc(C)c1 + [H] (hydrogen atom)	389.7
C-H	Cc1cccc(N[CH]N(C)C)c1 + [H] (hydrogen atom)	378.8
C-H	[CH2]c1cccc(NCN(C)C)c1 + [H] (hydrogen atom)	374.0
N-H	Cc1cccc([N]CN(C)C)c1 + [H] (hydrogen atom)	370.0
C-N	C[N]CNc1cccc(C)c1 + [CH3] (methyl radical)	333.9
C-N	[CH2]Nc1cccc(C)c1 + C[N]C	306.4
C-N	Cc1cccc([NH])c1 + [CH2]N(C)C	281.0

**Cc1cccc(NCc2ccccc2)c1**

bond	radicals formed	bond dissociation enthalpy (kJ/mol)
C-H	Cc1[c]ccc(NCc2ccccc2)c1 + [H] (hydrogen atom)	475.1
C-H	Cc1cc[c]c(NCc2ccccc2)c1 + [H] (hydrogen atom)	474.0
C-H	Cc1cccc(NCc2cc[c]cc2)c1 + [H] (hydrogen atom)	472.1
C-H	Cc1cccc(NCc2[c]cccc2)c1 + [H] (hydrogen atom)	471.9
C-H	Cc1[c]c(NCc2ccccc2)ccc1 + [H] (hydrogen atom)	471.2
C-H	Cc1cccc(NCc2c[c]ccc2)c1 + [H] (hydrogen atom)	470.0
C-H	Cc1c[c]cc(NCc2ccccc2)c1 + [H] (hydrogen atom)	469.7
C-C	[CH3] (methyl radical) + [c]1cccc(NCc2ccccc2)c1	431.0
C-N	Cc1c[c]ccc1 + [NH]Cc1ccccc1	422.8
C-C	[CH2]Nc1cccc(C)c1 + [c]1ccccc1 (phenyl radical)	393.1
C-H	[CH2]c1cccc(NCc2ccccc2)c1 + [H] (hydrogen atom)	374.3
N-H	Cc1cccc([N]Cc2ccccc2)c1 + [H] (hydrogen atom)	373.8
C-H	Cc1cccc(N[CH]c2ccccc2)c1 + [H] (hydrogen atom)	335.0
C-N	Cc1cccc([NH])c1 + [CH2]c1ccccc1 (benzyl radical)	254.3

**ClCNc1cccc(-c2ccccc2)c1**

bond	radicals formed	bond dissociation enthalpy (kJ/mol)
C-C	ClCNc1c[c]ccc1 + [c]1ccccc1 (phenyl radical)	495.3
C-H	ClCNc1cc[c]c(-c2ccccc2)c1 + [H] (hydrogen atom)	475.2
C-H	ClCNc1[c]ccc(-c2ccccc2)c1 + [H] (hydrogen atom)	474.7
C-H	ClCNc1cccc(-c2cc[c]cc2)c1 + [H] (hydrogen atom)	472.4
C-H	ClCNc1c[c]cc(-c2ccccc2)c1 + [H] (hydrogen atom)	471.5
C-H	ClCNc1cccc(-c2c[c]ccc2)c1 + [H] (hydrogen atom)	471.1
C-H	ClCNc1[c]c(-c2ccccc2)ccc1 + [H] (hydrogen atom)	471.0
C-H	ClCNc1cccc(-c2[c]cccc2)c1 + [H] (hydrogen atom)	470.8
C-N	[NH]CCl + [c]1cccc(-c2ccccc2)c1	431.4
C-H	Cl[CH]Nc1cccc(-c2ccccc2)c1 + [H] (hydrogen atom)	397.7
N-H	ClC[N]c1cccc(-c2ccccc2)c1 + [H] (hydrogen atom)	385.6
C-Cl	[Cl] (chlorine atom) + [CH2]Nc1cccc(-c2ccccc2)c1	330.0
C-N	[CH2]Cl + [NH]c1cccc(-c2ccccc2)c1	315.0